Computed bond strengths of C=Cc1coc(C#N)n1 (isolated molecules, 298.15 K, machine-learned potential, ±0.02 eV):

bond,radicals formed,bond dissociation enthalpy (eV)
C-H,C=[C]c1coc(C#N)n1 + hydrogen atom ([H]),4.689
C-H,[CH]=Cc1coc(C#N)n1 + hydrogen atom ([H]),4.904
C-H,C=Cc1[c]oc(C#N)n1 + hydrogen atom ([H]),5.288
C-C,vinyl radical ([CH]=C) + N#Cc1n[c]co1,5.428
C-C,C=Cc1co[c]n1 + [C]#N,5.772